**Reaction enthalpies from bond strengths (computed, gas phase, 298.15 K, bond dissociation enthalpies in kcal/mol, machine-learned potential, ±0.6 kcal/mol)**

CS(=O)(=O)C1OC1C1CC1 + methane, C → methylcyclopropane, CC1CC1 + methylsulfonyloxirane, CS(=O)(=O)C1CO1: ΔH 8.5 kcal/mol
  broken: C-C in CS(=O)(=O)C1OC1C1CC1 107.8, C-H in methane, C 104.7
  formed: C-C in methylcyclopropane, CC1CC1 98.5, C-H in methylsulfonyloxirane, CS(=O)(=O)C1CO1 105.5

CCCC(=O)CCc1ccccc1 + hydrogen peroxide, OO → (2-hydroxyethyl)benzene, OCCc1ccccc1 + CCCC(=O)O: ΔH -70.0 kcal/mol
  broken: C-C in CCCC(=O)CCc1ccccc1 85.0, O-O in hydrogen peroxide, OO 50.1
  formed: C-O in (2-hydroxyethyl)benzene, OCCc1ccccc1 95.7, C-O in CCCC(=O)O 109.4

CC1CC(C(C)C)CO1 + bromine, BrBr → CC(C)Br + CC1CC(Br)CO1: ΔH -8.2 kcal/mol
  broken: C-C in CC1CC(C(C)C)CO1 85.7, Br-Br in bromine, BrBr 46.0
  formed: C-Br in CC(C)Br 71.2, C-Br in CC1CC(Br)CO1 68.7

Cc1cccc(C(C)C2CCCOCC2)c1S(N)(=O)=O + hydrogen, [H][H] → CCc1cccc(C)c1S(N)(=O)=O + C1CCCOCC1: ΔH -8.0 kcal/mol
  broken: C-C in Cc1cccc(C(C)C2CCCOCC2)c1S(N)(=O)=O 73.9, H-H in hydrogen, [H][H] 104.1
  formed: C-H in CCc1cccc(C)c1S(N)(=O)=O 89.0, C-H in C1CCCOCC1 97.0